**Geometry and vibrations (computed, gas phase, Å, at the energy minimum)**

**CP(C)c1c(F)cnnc1CC(=O)[C@@H]1CCCCNC1, C14H21FN3OP**

Harmonic vibrations (cm^-1): 23, 34, 48, 70, 74, 91, 98, 147, 161, 165, 187, 195, 211, 222, 230, 234, 262, 297, 305, 318, 339, 341, 368, 392, 441, 504, 509, 526, 533, 558, 577, 602, 639, 688, 700, 730, 751, 776, 793, 809, 835, 844, 866, 889, 896, 899, 920, 925, 936, 948, 976, 994, 1021, 1040, 1045, 1065, 1074, 1107, 1116, 1147, 1150, 1172, 1195, 1208, 1234, 1252, 1264, 1291, 1296, 1316, 1318, 1333, 1336, 1350, 1359, 1372, 1385, 1395, 1400, 1408, 1437, 1440, 1449, 1466, 1473, 1479, 1480, 1485, 1486, 1495, 1495, 1505, 1513, 1575, 1607, 1755, 2947, 3008, 3026, 3029, 3038, 3039, 3042, 3047, 3053, 3070, 3073, 3078, 3081, 3092, 3102, 3123, 3126, 3144, 3150, 3202, 3561
Zero-point energy: 9.280 eV
Entropy at 298.15 K (vibrations below 60 cm^-1 counted as 60): 610.4 J/(mol K)
Rotational constants (GHz): 0.601, 0.186, 0.157

41
CP(C)c1c(F)cnnc1CC(=O)[C@@H]1CCCCNC1
C -1.31 -2.14 -3.03
H -2.10 -0.42 -2.03
H 2.87 1.16 0.06
H -2.39 3.04 2.79
N 2.69 1.91 3.71
C 1.32 -0.60 -1.54
C 1.80 1.16 0.27
H -0.32 -3.86 -3.81
C 0.32 1.99 3.60
H -1.61 3.96 1.48
H -1.17 -1.45 -0.97
C 1.56 -2.11 -1.70
N 1.13 -2.62 -2.99
H 0.20 -0.04 -3.28
C -2.15 3.05 1.73
H 1.05 -2.62 -0.88
H -3.08 3.05 1.15
C -2.08 0.23 2.03
H -3.05 0.11 1.55
H 2.62 -2.30 -1.58
C 1.60 1.53 1.70
P -1.18 1.59 1.18
H -0.21 0.88 -1.84
F -0.81 2.16 4.28
H -1.51 -0.69 1.90
H 1.33 1.88 -0.41
H 2.14 -0.05 -2.00
C -1.20 -1.03 -1.98
H -1.29 -1.68 -4.02
C 0.01 -0.12 -2.21
O 0.78 -0.94 0.77
H 1.53 2.30 5.35
C 1.26 -0.22 -0.08
H -0.36 -3.80 -2.05
H -2.27 -2.64 -2.92
C 1.52 2.08 4.30
H -2.23 0.43 3.09
N 2.73 1.62 2.41
C -0.22 -3.19 -2.96
C 0.31 1.72 2.25
H 1.78 -3.34 -3.29

**CP(C)c1c(/N=C\[C@@H]2CCOC2)cncc1Sc1cccnc1, C17H20N3OPS**

Harmonic vibrations (cm^-1): 23, 30, 39, 51, 57, 68, 80, 87, 108, 156, 161, 166, 177, 199, 208, 212, 230, 238, 256, 281, 294, 341, 349, 371, 392, 402, 432, 457, 486, 531, 555, 556, 605, 624, 682, 687, 694, 719, 724, 736, 740, 760, 770, 810, 820, 832, 880, 887, 890, 912, 924, 942, 944, 944, 957, 961, 965, 972, 991, 1001, 1002, 1037, 1052, 1094, 1095, 1125, 1129, 1136, 1151, 1165, 1207, 1213, 1216, 1223, 1236, 1249, 1262, 1268, 1281, 1310, 1314, 1325, 1342, 1356, 1357, 1393, 1415, 1433, 1437, 1445, 1459, 1470, 1476, 1487, 1498, 1504, 1517, 1532, 1549, 1586, 1608, 1612, 1695, 3002, 3031, 3033, 3036, 3080, 3091, 3095, 3111, 3114, 3118, 3122, 3132, 3150, 3156, 3161, 3167, 3178, 3183, 3196, 3210
Zero-point energy: 9.361 eV
Entropy at 298.15 K (vibrations below 60 cm^-1 counted as 60): 654.3 J/(mol K)
Rotational constants (GHz): 0.299, 0.210, 0.173

43
CP(C)c1c(/N=C\[C@@H]2CCOC2)cncc1Sc1cccnc1
C 0.68 -1.69 -0.04
H -1.74 -3.14 2.52
N 1.86 -2.01 -2.60
C 0.54 -1.95 -2.44
S 3.22 -1.41 1.09
C -2.60 1.53 -2.71
C 2.50 0.34 3.07
H -1.54 -0.29 2.76
C -0.59 1.37 -1.45
H 2.39 1.05 -0.24
H -2.26 2.24 -3.47
C 2.29 1.18 0.84
H -3.53 1.08 -3.03
H 3.68 -1.80 -1.65
H -3.18 -0.71 -1.66
N 1.82 2.36 1.25
H -0.42 0.64 1.77
C 1.70 2.55 2.57
H -1.99 -2.88 0.77
H 2.72 -0.45 3.76
C -1.25 -3.07 1.55
H -0.76 -4.02 1.35
C -1.04 -0.26 1.79
H -1.61 2.53 0.12
C 2.04 1.58 3.51
H -1.80 -0.21 1.01
H 0.25 1.78 -2.01
C -0.09 -1.74 -1.21
P 0.02 -1.76 1.70
H 1.33 3.51 2.88
C -1.49 0.53 -2.39
C 2.63 0.14 1.70
H -1.21 3.46 -1.33
C -1.53 2.49 -0.96
C 2.61 -1.82 -1.51
C 2.07 -1.67 -0.24
H -0.95 0.22 -3.28
H -0.07 -2.08 -3.33
H 1.92 1.78 4.56
C -2.09 -0.68 -1.71
N -1.50 -1.67 -1.17
H -0.20 0.78 -0.63
O -2.83 2.18 -1.48

**CP(C)c1c(NC(=O)c2nnc[nH]2)cccc1[P@@](C)[C@@H](O)NN, C13H20N6O2P2**

Harmonic vibrations (cm^-1): 21, 25, 48, 52, 69, 81, 91, 98, 102, 122, 145, 158, 164, 179, 190, 197, 209, 220, 228, 238, 264, 273, 281, 308, 325, 331, 352, 365, 381, 423, 444, 450, 475, 511, 527, 543, 589, 608, 628, 649, 667, 670, 680, 693, 712, 724, 733, 746, 787, 809, 837, 852, 856, 884, 893, 897, 901, 905, 930, 930, 962, 974, 997, 1002, 1036, 1054, 1066, 1090, 1097, 1131, 1141, 1165, 1180, 1186, 1216, 1239, 1256, 1284, 1288, 1312, 1318, 1326, 1338, 1362, 1380, 1409, 1423, 1454, 1464, 1469, 1472, 1474, 1480, 1482, 1493, 1508, 1521, 1546, 1592, 1612, 1628, 1675, 1745, 2952, 3024, 3035, 3036, 3109, 3120, 3120, 3130, 3133, 3138, 3190, 3219, 3247, 3284, 3406, 3503, 3517, 3586, 3651, 3764
Zero-point energy: 9.267 eV
Entropy at 298.15 K (vibrations below 60 cm^-1 counted as 60): 689.9 J/(mol K)
Rotational constants (GHz): 0.441, 0.132, 0.113

43
CP(C)c1c(NC(=O)c2nnc[nH]2)cccc1[P@@](C)[C@@H](O)NN
C 2.13 -0.74 -1.42
H -0.49 -0.47 2.21
H 2.21 -2.07 -3.09
H -1.36 3.26 0.70
H -3.74 -2.32 -3.44
P -1.30 0.88 0.35
C -0.81 0.56 2.11
H 5.33 2.53 1.57
H -2.17 -3.10 -3.19
H 3.20 -0.66 -1.31
C 3.12 1.21 0.60
P -2.49 -1.04 -1.84
C -0.72 2.61 0.10
N -3.89 -1.02 1.09
H -4.72 -1.40 0.64
H -0.06 1.24 2.50
H -0.23 -2.25 -3.31
H -2.73 -2.59 1.44
N 1.85 0.75 0.48
C 1.30 -0.03 -0.55
C -2.77 -2.38 -0.56
N 2.37 2.43 2.65
C -0.66 -0.91 -1.67
H -1.71 0.68 2.71
C 1.56 -1.52 -2.41
N 4.48 2.65 2.09
C 3.29 2.08 1.78
H -2.30 -1.64 -4.20
H 1.23 1.07 1.20
H 0.31 2.81 0.38
C 4.23 3.38 3.21
O 4.07 1.00 -0.14
N 2.98 3.26 3.57
C -0.11 -0.09 -0.67
H 4.97 3.96 3.72
H -3.71 -0.11 0.68
C -2.67 -2.14 -3.30
H -3.75 -2.83 -0.79
C 0.19 -1.62 -2.53
H -0.86 2.88 -0.94
N -2.75 -1.82 0.78
O -1.85 -3.44 -0.61
H -0.97 -3.06 -0.59

**CP(C)c1c(NC(=O)c2nnc[nH]2)cccc1[P@@](C)[C@H](O)NN, C13H20N6O2P2**

Harmonic vibrations (cm^-1): 17, 21, 38, 46, 49, 70, 72, 94, 98, 106, 115, 148, 155, 171, 183, 197, 201, 212, 219, 238, 243, 268, 276, 289, 308, 316, 322, 333, 350, 398, 422, 445, 475, 511, 527, 543, 593, 609, 631, 646, 668, 673, 675, 692, 722, 726, 736, 746, 787, 812, 832, 843, 856, 884, 893, 897, 905, 907, 931, 932, 966, 974, 977, 1006, 1037, 1056, 1063, 1080, 1097, 1105, 1140, 1165, 1186, 1186, 1216, 1255, 1256, 1283, 1303, 1312, 1320, 1332, 1339, 1343, 1379, 1397, 1422, 1455, 1463, 1464, 1467, 1474, 1480, 1482, 1489, 1512, 1521, 1547, 1591, 1613, 1628, 1692, 1747, 2906, 3024, 3037, 3041, 3106, 3121, 3122, 3131, 3134, 3135, 3190, 3218, 3250, 3285, 3419, 3523, 3557, 3601, 3652, 3803
Zero-point energy: 9.246 eV
Entropy at 298.15 K (vibrations below 60 cm^-1 counted as 60): 705.2 J/(mol K)
Rotational constants (GHz): 0.460, 0.119, 0.103

43
CP(C)c1c(NC(=O)c2nnc[nH]2)cccc1[P@@](C)[C@H](O)NN
C 0.02 -1.25 1.42
N -1.21 1.85 -0.18
C -1.04 -1.51 2.29
C 1.06 -3.63 2.63
O -0.16 -3.96 -0.11
H 1.06 -3.21 3.64
H -1.01 -2.37 2.94
H 2.91 2.06 -0.60
H -3.07 1.11 1.55
N 2.07 -4.36 -0.29
N -0.80 5.02 -2.80
C -2.12 2.86 -0.22
H 1.85 -4.38 2.57
H 1.70 -5.04 -0.94
H 1.13 -2.60 -0.98
H -2.96 -0.89 3.01
P 1.45 0.15 -0.50
C -1.16 0.72 0.65
C 1.09 -3.31 -0.14
C -0.03 -0.11 0.58
H 0.45 1.53 -2.36
N -2.53 4.97 -1.45
C -2.15 -0.67 2.33
N -0.72 3.88 -2.03
H -3.39 5.19 -0.96
C 0.77 0.51 -2.18
H -0.45 1.96 -0.84
H 0.11 -4.11 2.42
C 2.06 1.80 0.04
C -2.22 0.45 1.52
N 3.31 -3.89 -0.81
C -1.89 5.65 -2.44
H 1.33 2.60 -0.01
H -0.06 -0.17 -2.39
H 2.43 1.71 1.06
H 1.57 0.29 -2.89
P 1.51 -2.33 1.42
H -0.82 -3.30 0.11
H 3.16 -3.10 -1.43
H 3.86 -3.55 -0.03
C -1.76 3.88 -1.23
O -3.12 2.99 0.46
H -2.24 6.57 -2.85

**CP(C)c1c(O)ccc(B(O)O)c1S(C)(=O)=O, C9H14BO5PS**

Harmonic vibrations (cm^-1): 37, 51, 82, 88, 109, 129, 139, 149, 162, 188, 200, 215, 224, 230, 260, 270, 280, 305, 321, 343, 346, 368, 409, 417, 475, 487, 502, 522, 558, 561, 570, 624, 648, 686, 700, 732, 754, 776, 794, 832, 836, 894, 909, 937, 968, 970, 987, 992, 1008, 1042, 1111, 1158, 1167, 1185, 1215, 1296, 1311, 1320, 1328, 1344, 1351, 1368, 1394, 1405, 1456, 1466, 1468, 1470, 1478, 1483, 1512, 1605, 1626, 3036, 3040, 3052, 3116, 3123, 3145, 3157, 3162, 3162, 3173, 3183, 3832, 3848, 3895
Zero-point energy: 6.356 eV
Entropy at 298.15 K (vibrations below 60 cm^-1 counted as 60): 577.7 J/(mol K)
Rotational constants (GHz): 0.605, 0.331, 0.249

31
CP(C)c1c(O)ccc(B(O)O)c1S(C)(=O)=O
H 2.87 -3.00 -1.03
S -0.52 -0.84 1.88
C -0.30 2.60 -0.09
C -0.67 1.62 0.82
H 1.86 1.51 -2.97
H 1.47 -1.47 -3.31
B -1.61 2.01 2.04
O -2.94 1.70 1.92
C 2.55 -2.01 -0.70
H -0.62 3.63 0.06
H -2.12 -2.45 2.26
P 0.74 -1.86 -0.96
H -2.76 -1.10 1.26
O 0.62 -1.69 2.00
H 0.62 -3.01 -3.05
O 1.67 0.70 -2.51
O -1.23 2.87 3.02
C 0.87 0.98 -1.44
C -0.24 0.32 0.55
H 0.79 3.08 -1.88
H -1.68 -2.35 0.52
C 0.48 -0.07 -0.60
C -1.93 -1.79 1.42
C 0.48 2.30 -1.19
H 3.11 -1.25 -1.25
H 2.75 -1.93 0.37
H -0.29 -1.50 -3.13
O -0.90 -0.03 3.01
C 0.64 -1.95 -2.79
H -3.43 2.02 2.68
H -0.28 2.96 3.09

**CP(C)c1c(O)ccc2c(C(F)F)c(NN)ccc12, C13H15F2N2OP**

Harmonic vibrations (cm^-1): 34, 38, 60, 78, 80, 102, 130, 132, 142, 178, 186, 204, 208, 227, 281, 292, 317, 318, 344, 349, 363, 422, 432, 496, 516, 532, 544, 571, 578, 593, 619, 643, 684, 697, 710, 737, 777, 792, 796, 830, 831, 834, 848, 893, 905, 921, 965, 971, 978, 984, 1004, 1056, 1081, 1130, 1185, 1198, 1215, 1249, 1256, 1294, 1320, 1327, 1334, 1340, 1367, 1375, 1385, 1412, 1426, 1459, 1466, 1468, 1476, 1478, 1500, 1543, 1580, 1622, 1644, 1668, 1691, 3041, 3042, 3125, 3126, 3138, 3139, 3171, 3202, 3205, 3227, 3252, 3461, 3570, 3599, 3644
Zero-point energy: 7.232 eV
Entropy at 298.15 K (vibrations below 60 cm^-1 counted as 60): 587.8 J/(mol K)
Rotational constants (GHz): 0.584, 0.217, 0.171

34
CP(C)c1c(O)ccc2c(C(F)F)c(NN)ccc12
H -2.85 -3.23 0.73
C -1.75 -0.51 -0.75
F -1.91 -2.70 2.92
H -0.68 1.12 -1.52
N -3.75 -2.54 -0.91
C 1.62 1.88 -2.74
H -3.18 -2.58 -1.75
C 2.53 0.97 1.00
C -0.78 -1.71 1.10
H 0.05 -2.93 2.71
C 0.40 0.23 0.12
H 1.43 -1.70 2.76
C -0.68 0.34 -0.78
H -2.56 -0.37 -1.45
C 1.51 1.14 0.08
H 0.66 1.43 -2.97
H -4.39 -1.76 -0.99
C -1.83 -1.56 0.20
H 3.56 2.42 0.38
N -2.96 -2.36 0.24
F -1.00 -4.04 1.46
P 1.77 2.56 -1.04
O 3.64 1.75 1.08
H 0.22 3.95 0.16
C 0.34 -0.82 1.08
C 0.28 3.60 -0.87
C 2.48 -0.07 1.96
H 3.30 -0.16 2.66
H 2.40 1.13 -2.88
H 0.40 4.47 -1.52
C -0.83 -2.83 2.09
H 1.81 2.70 -3.44
H -0.66 3.10 -1.12
C 1.42 -0.93 2.00